Conformers, calculated (gas phase, atoms numbered as in the SMILES, hydrogens last, ±0.4 kJ/mol)

CC(C)[C@@H]1C[C@H]1/C=C\CC#N:

conformer: shape, ΔE (kJ/mol)
1: C1-C2-C4-C5 -83°; C5-C6-C7-C8 -149°; C7-C8-C9-C10 -69°, 0.0
2: C1-C2-C4-C5 -84°; C5-C6-C7-C8 -150°; C7-C8-C9-C10 -101°, 1.4
3: C1-C2-C4-C5 -83°; C5-C6-C7-C8 -147°; C7-C8-C9-C10 128°, 2.0
4: C1-C2-C4-C5 153°; C5-C6-C7-C8 120°; C7-C8-C9-C10 125°, 8.4
5: C1-C2-C4-C5 153°; C5-C6-C7-C8 -68°; C7-C8-C9-C10 -118°, 9.3

CC(=O)Oc1ccc(-c2ccco2)o1:

1: C1-C2-O4-C5 -180°; C2-O4-C5-C6 -1°; C7-C8-C9-C10 -180°, 0.0
2: C1-C2-O4-C5 179°; C2-O4-C5-C6 103°; C7-C8-C9-C10 180°, 2.0
3: C1-C2-O4-C5 -180°; C2-O4-C5-C6 0°; C7-C8-C9-C10 0°, 7.2

CC(=O)Oc1cocc1N(C)C:

1: C1-C2-O4-C5 -179°; C2-O4-C5-C6 0°; C8-C9-N10-C11 -125°, 0.0
2: C1-C2-O4-C5 -177°; C2-O4-C5-C6 2°; C8-C9-N10-C11 5°, 0.6
3: C1-C2-O4-C5 -8°; C2-O4-C5-C6 110°; C8-C9-N10-C11 127°, 12.3
4: C1-C2-O4-C5 174°; C2-O4-C5-C6 116°; C8-C9-N10-C11 45°, 13.3

CC(=O)CCBN:

1: C1-C2-C4-C5 -169°; C2-C4-C5-B6 -54°; C4-C5-B6-N7 148°; C5-B6-N7-H16 178°, 0.0
2: C1-C2-C4-C5 -85°; C2-C4-C5-B6 -179°; C4-C5-B6-N7 1°; C5-B6-N7-H16 179°, 5.1
3: C1-C2-C4-C5 88°; C2-C4-C5-B6 -178°; C4-C5-B6-N7 -122°; C5-B6-N7-H16 180°, 7.0

N[C@H]1C=C[C@@H](CF)C=C1:

1: H10-N1-C2-C3 173°; C4-C5-C6-F7 -174°, 0.0
2: H10-N1-C2-C3 59°; C4-C5-C6-F7 -63°, 9.1
3: H10-N1-C2-C3 60°; C4-C5-C6-F7 63°, 15.8

N[C@H]1C=C[C@H](CF)C=C1:

1: H10-N1-C2-C3 -70°; C4-C5-C6-F7 173°, 0.0
2: H10-N1-C2-C3 173°; C4-C5-C6-F7 -63°, 4.1
3: H10-N1-C2-C3 180°; C4-C5-C6-F7 173°, 9.8
4: H10-N1-C2-C3 59°; C4-C5-C6-F7 -63°, 13.4